# Reaction enthalpies from bond strengths, computed (gas phase, 298.15 K, bond dissociation enthalpies in kJ/mol, from a machine-learned potential, ±1.9 kJ/mol)

COC(C)(C)C + [H][H] → C + COC(C)C
Broken: C-C in COC(C)(C)C 357.3, H-H in [H][H] 435.4
Formed: C-H in C 438.0, C-H in COC(C)C 396.9
ΔH = 792.7 - 834.9 = -42.2 kJ/mol

O=C(O)COC(=O)CS + N → NC(=O)COC(=O)CS + O
Broken: C-O in O=C(O)COC(=O)CS 458.2, N-H in N 448.6
Formed: C-N in NC(=O)COC(=O)CS 424.4, O-H in O 496.4
ΔH = 906.8 - 920.8 = -14.0 kJ/mol